Torsional energies, computed (isolated molecules, the rest relaxed at each angle, atoms numbered as in the SMILES, hydrogens last, ±0.1 kcal/mol)

OCO[SiH3]:

O1-C2-O3-Si4 angle (degrees)  energy (kcal/mol)
-150                          1.9
-120                          1.6
-90                           0.7
-60                           0.0
-30                           0.4
0                             1.3
30                            0.4
60                            0.0
90                            0.7
120                           1.6
150                           1.9
180                           1.9

CS(=O)(=O)CC(=O)Cl:

C1-S2-C5-C6 angle (degrees)  energy (kcal/mol)
-150                         2.7
-120                         2.9
-90                          0.9
-60                          0.0
-30                          1.6
0                            3.2
30                           1.6
60                           0.0
90                           0.9
120                          2.9
150                          2.7
180                          2.8

C[C@@H](Br)c1ccc(C(F)(F)F)cc1:

C1-C2-C4-C5 angle (degrees)  energy (kcal/mol)
-150                         2.4
-120                         1.8
-90                          0.8
-60                          0.0
-30                          0.3
0                            0.8
30                           2.3
60                           1.9
90                           0.6
120                          0.0
150                          0.3
180                          0.9